# Vibrations (calculated, gas phase, harmonic)

## C=CC[C@H](O)C(=O)CBr, C6H9BrO2

Harmonic vibrations (cm^-1): 40, 66, 96, 110, 134, 199, 258, 328, 394, 413, 440, 471, 538, 637, 683, 727, 818, 879, 902, 942, 964, 1000, 1035, 1108, 1125, 1171, 1223, 1235, 1247, 1287, 1315, 1336, 1371, 1446, 1460, 1461, 1486, 1691, 1759, 3026, 3048, 3095, 3101, 3136, 3169, 3186, 3234, 3725
Zero-point energy: 373.9 kJ/mol
Entropy at 298.15 K (vibrations below 60 cm^-1 counted as 60): 427.5 J/(mol K)
Rotational constants (GHz): 1.540, 0.673, 0.584

## C#Cc1cc[nH]c1C#N, C7H4N2

Harmonic vibrations (cm^-1): 99, 148, 168, 193, 424, 449, 484, 504, 510, 620, 622, 637, 647, 674, 692, 762, 877, 918, 1065, 1105, 1175, 1267, 1307, 1438, 1485, 1505, 1593, 2179, 2278, 3268, 3285, 3463, 3680
Zero-point energy: 236.4 kJ/mol
Entropy at 298.15 K (vibrations below 60 cm^-1 counted as 60): 362.3 J/(mol K)
Rotational constants (GHz): 1.999, 1.909, 0.976

## NCCN(C#Cc1nnns1)C(=O)c1noc(B(O)O)n1, C8H8BN7O4S

Harmonic vibrations (cm^-1): 23, 36, 39, 45, 68, 76, 91, 100, 110, 114, 143, 161, 188, 237, 244, 284, 300, 327, 339, 368, 387, 421, 455, 456, 503, 522, 553, 577, 602, 615, 624, 642, 660, 676, 724, 745, 755, 795, 803, 808, 871, 906, 938, 950, 981, 1008, 1033, 1036, 1052, 1061, 1107, 1118, 1144, 1195, 1210, 1261, 1278, 1298, 1319, 1354, 1371, 1391, 1404, 1438, 1483, 1497, 1516, 1523, 1532, 1594, 1661, 1774, 2300, 2993, 3068, 3086, 3150, 3513, 3578, 3608, 3854
Zero-point energy: 508.8 kJ/mol
Entropy at 298.15 K (vibrations below 60 cm^-1 counted as 60): 611.6 J/(mol K)
Rotational constants (GHz): 0.292, 0.244, 0.139

## COC(=O)[C@H]1CCNC[C@H]1Cc1cccnc1, C13H18N2O2

Harmonic vibrations (cm^-1): 22, 34, 42, 80, 84, 114, 155, 158, 176, 205, 254, 305, 321, 333, 345, 405, 413, 430, 478, 498, 500, 607, 612, 644, 696, 730, 775, 794, 808, 838, 852, 882, 903, 908, 940, 951, 970, 992, 1004, 1019, 1032, 1046, 1061, 1074, 1087, 1125, 1139, 1147, 1182, 1186, 1190, 1200, 1215, 1221, 1229, 1254, 1259, 1275, 1308, 1311, 1322, 1343, 1354, 1369, 1373, 1400, 1412, 1429, 1458, 1478, 1485, 1487, 1494, 1496, 1504, 1509, 1514, 1515, 1621, 1641, 1792, 2928, 2937, 3019, 3040, 3057, 3064, 3065, 3086, 3090, 3108, 3115, 3145, 3157, 3166, 3174, 3177, 3204, 3543
Zero-point energy: 788.9 kJ/mol
Entropy at 298.15 K (vibrations below 60 cm^-1 counted as 60): 527.1 J/(mol K)
Rotational constants (GHz): 0.669, 0.325, 0.239

## COC(=O)[C@H]1CCNC[C@@H]1Cc1cccnc1, C13H18N2O2

Harmonic vibrations (cm^-1): 22, 32, 41, 67, 92, 109, 154, 164, 177, 210, 244, 281, 324, 340, 355, 372, 405, 421, 449, 475, 514, 578, 613, 647, 715, 729, 768, 803, 808, 832, 846, 885, 903, 920, 946, 964, 974, 992, 1006, 1029, 1045, 1053, 1061, 1090, 1116, 1125, 1137, 1142, 1183, 1185, 1187, 1197, 1212, 1221, 1230, 1251, 1260, 1276, 1305, 1320, 1327, 1341, 1366, 1369, 1376, 1382, 1418, 1432, 1460, 1479, 1485, 1489, 1491, 1496, 1503, 1509, 1512, 1514, 1620, 1642, 1786, 2911, 2931, 3029, 3032, 3045, 3060, 3065, 3085, 3087, 3089, 3101, 3147, 3150, 3172, 3176, 3180, 3205, 3544
Zero-point energy: 788.4 kJ/mol
Entropy at 298.15 K (vibrations below 60 cm^-1 counted as 60): 530.1 J/(mol K)
Rotational constants (GHz): 0.737, 0.274, 0.221